Computed reaction enthalpies from bond strengths (isolated molecules, 298.15 K, bond dissociation enthalpies in kJ/mol, ±2 kJ/mol)

NC(=S)CCl + F → NC(=S)CF + Cl; broken C-Cl in NC(=S)CCl 312.5, F-H in F 570.3; formed C-F in NC(=S)CF 433.0, Cl-H in Cl 431.1; ΔH 882.8 - 864.1 = 18.7 kJ/mol

NC(O)C=CC(=O)C=O + [H][H] → NC(O)C=CC=O + C=O; broken C-C in NC(O)C=CC(=O)C=O 304.6, H-H in [H][H] 435.4; formed C-H in NC(O)C=CC=O 381.1, C-H in C=O 368.5; ΔH 740.0 - 749.6 = -9.6 kJ/mol

Fc1ccncc1Br + N → NF + Brc1cccnc1; broken F-C in Fc1ccncc1Br 524.5, N-H in N 448.6; formed F-N in NF 291.8, C-H in Brc1cccnc1 474.6; ΔH 973.1 - 766.4 = 206.7 kJ/mol

COC(=O)CC=O + BrBr → O=CBr + COC(=O)CBr; broken C-C in COC(=O)CC=O 325.3, Br-Br in BrBr 192.5; formed C-Br in O=CBr 283.1, C-Br in COC(=O)CBr 262.8; ΔH 517.8 - 545.9 = -28.1 kJ/mol